Distorted molecules: calculated positions (nm) and forces (kJ/mol/nm, ±9); atoms in the order of the SMILES, hydrogens last

# C/C(=C\c1ccncc1)C(N)=O

Energy above the relaxed shape: 68.6 kJ/mol

{"atoms": ["C", "C", "C", "C", "C", "C", "N", "C", "C", "C", "N", "O", "H", "H", "H", "H", "H", "H", "H", "H", "H", "H"],
 "positions": [[0.1384, 0.1661, -0.0088], [0.0684, 0.0875, 0.0936], [-0.022, -0.0068, 0.074], [-0.061, -0.0599, -0.0553], [-0.2006, -0.0985, -0.0672], [-0.2387, -0.1594, -0.1921], [-0.1531, -0.1808, -0.2963], [-0.0323, -0.1414, -0.2773], [0.0233, -0.0846, -0.163], [0.0974, 0.14, 0.2331], [0.0826, 0.0408, 0.3319], [0.1308, 0.2489, 0.2579], [0.0875, 0.1611, -0.114], [0.2428, 0.1296, -0.0259], [0.1487, 0.2663, 0.0192], [-0.0745, -0.0461, 0.1612], [-0.2695, -0.0916, 0.0137], [-0.3403, -0.1884, -0.2094], [0.0353, -0.1561, -0.3618], [0.1235, -0.0598, -0.155], [0.1122, 0.0756, 0.4233], [0.0882, -0.0531, 0.3101]],
 "forces": [[356.0, -1435.0, -3307.0], [582.0, 1408.0, 816.0], [-274.0, -613.0, 339.0], [-2248.0, -875.0, 138.0], [1799.0, -1020.0, -2890.0], [924.0, 895.0, 1246.0], [-2665.0, -66.0, 968.0], [2945.0, 315.0, -794.0], [-2273.0, 3.0, 604.0], [-1160.0, -5157.0, -283.0], [115.0, 3357.0, 582.0], [920.0, 3562.0, 673.0], [764.0, 109.0, 1903.0], [-693.0, 129.0, 188.0], [-38.0, 1428.0, 519.0], [31.0, 68.0, -300.0], [-329.0, 224.0, 377.0], [-335.0, -190.0, 33.0], [-106.0, -52.0, 148.0], [1678.0, 274.0, -142.0], [-182.0, -631.0, -475.0], [192.0, -1728.0, -343.0]]}

# CC(=O)N/C(=C\CF)C1CC1

Energy above the relaxed shape: 601.1 kJ/mol

{"atoms": ["C", "C", "O", "N", "C", "C", "C", "F", "C", "C", "C", "H", "H", "H", "H", "H", "H", "H", "H", "H", "H", "H", "H"],
 "positions": [[0.2776, -0.0629, 0.19], [0.1862, -0.0542, 0.0488], [0.2486, -0.0645, -0.0546], [0.0679, 0.006, 0.0644], [-0.0318, 0.017, -0.0249], [-0.0425, -0.0705, -0.148], [0.0267, -0.1826, -0.1559], [-0.0796, -0.2804, -0.2327], [-0.0932, 0.1413, -0.0133], [-0.2373, 0.1635, -0.0615], [-0.2204, 0.1308, 0.0906], [0.2218, -0.0791, 0.2793], [0.3198, 0.0312, 0.212], [0.3389, -0.1335, 0.1704], [0.0306, 0.0158, 0.1512], [-0.0968, -0.0316, -0.2232], [0.0805, -0.2344, -0.0803], [0.1131, -0.1956, -0.2431], [-0.0525, 0.238, 0.0019], [-0.2659, 0.2429, -0.0932], [-0.2887, 0.0653, -0.1207], [-0.2436, 0.0377, 0.137], [-0.2545, 0.2036, 0.1376]],
 "forces": [[-5911.0, 3512.0, -1087.0], [4098.0, 1251.0, 2574.0], [-634.0, -667.0, -244.0], [503.0, -1702.0, -673.0], [622.0, -3256.0, -7139.0], [-290.0, 6880.0, 7614.0], [3334.0, -6770.0, -5842.0], [1645.0, 919.0, 1662.0], [-5918.0, 2474.0, 1256.0], [2430.0, -14434.0, 2884.0], [2770.0, -4113.0, -6131.0], [-807.0, -740.0, 499.0], [856.0, 1079.0, -573.0], [4275.0, -4350.0, -946.0], [-372.0, 364.0, 3259.0], [-1767.0, 901.0, -2271.0], [-736.0, -356.0, 1184.0], [-2046.0, 971.0, 1737.0], [1463.0, 181.0, 15.0], [-3170.0, 9314.0, -3123.0], [1576.0, 2848.0, 1345.0], [-120.0, -757.0, -542.0], [-1800.0, 6451.0, 4542.0]]}

# NC(=O)/C=C/C=C\C=C\c1ccncc1

Energy above the relaxed shape: 28.4 kJ/mol

{"atoms": ["N", "C", "O", "C", "C", "C", "C", "C", "C", "C", "C", "C", "N", "C", "C", "H", "H", "H", "H", "H", "H", "H", "H", "H", "H", "H", "H"],
 "positions": [[-0.563, -0.0044, 0.1821], [-0.4305, 0.0136, 0.1559], [-0.3645, 0.0995, 0.2115], [-0.3736, -0.0807, 0.0565], [-0.2438, -0.0724, 0.0229], [-0.1803, -0.1598, -0.0728], [-0.0505, -0.1535, -0.1103], [0.0473, -0.059, -0.0621], [0.1747, -0.0593, -0.1056], [0.2802, 0.0327, -0.0636], [0.2621, 0.1339, 0.0313], [0.3686, 0.2164, 0.0633], [0.4906, 0.2064, 0.0092], [0.5155, 0.109, -0.0844], [0.4073, 0.0218, -0.1201], [-0.6082, 0.0615, 0.2428], [-0.619, -0.0671, 0.1277], [-0.438, -0.1557, 0.012], [-0.1862, 0.0051, 0.0719], [-0.2428, -0.2361, -0.1177], [-0.0151, -0.2252, -0.1834], [0.0157, 0.0143, 0.0111], [0.2038, -0.1336, -0.1792], [0.1669, 0.1489, 0.0801], [0.3558, 0.2952, 0.1364], [0.6066, 0.1018, -0.1244], [0.4279, -0.0543, -0.1941]],
 "forces": [[14.0, 5.0, -9.0], [-18.0, 7.0, 13.0], [2.0, 3.0, 6.0], [60.0, -9.0, -23.0], [-45.0, 22.0, 26.0], [-26.0, -9.0, -3.0], [26.0, -2.0, -2.0], [-7.0, 15.0, 19.0], [40.0, -13.0, -32.0], [235.0, 167.0, 61.0], [-47.0, -52.0, -31.0], [245.0, -276.0, -323.0], [1022.0, -613.0, -910.0], [-6299.0, 492.0, 2763.0], [1659.0, 561.0, -136.0], [5.0, -8.0, -9.0], [-2.0, 1.0, 8.0], [-7.0, -4.0, 1.0], [-11.0, -10.0, -6.0], [4.0, 1.0, 0.0], [-4.0, -6.0, -4.0], [5.0, -1.0, -6.0], [3.0, 5.0, 4.0], [-4.0, 3.0, 0.0], [38.0, 9.0, -4.0], [3253.0, -170.0, -1353.0], [-139.0, -120.0, -48.0]]}

# C=C[C@H](N/C=C/[SiH3])[S@](C)=O

Energy above the relaxed shape: 762.8 kJ/mol

{"atoms": ["C", "C", "C", "N", "C", "C", "Si", "S", "C", "O", "H", "H", "H", "H", "H", "H", "H", "H", "H", "H", "H", "H", "H"],
 "positions": [[-0.0829, -0.2447, 0.0808], [-0.0102, -0.1629, 0.1426], [0.0466, -0.0455, 0.0894], [0.0509, -0.0473, -0.0632], [-0.0475, 0.0366, -0.1082], [-0.1345, 0.0914, -0.0751], [-0.2819, 0.1742, -0.1535], [0.2503, -0.0555, 0.1415], [0.2729, 0.1086, 0.0948], [0.2999, -0.134, 0.0341], [-0.0775, -0.2345, -0.0336], [-0.1246, -0.3417, 0.1288], [0.0051, -0.1528, 0.2545], [0.0197, 0.0364, 0.1488], [0.1325, -0.0798, -0.1157], [-0.0315, 0.029, -0.2528], [-0.163, 0.0698, 0.0467], [-0.2454, 0.1453, -0.3091], [-0.3986, 0.1136, -0.1611], [-0.2839, 0.3174, -0.1402], [0.227, 0.1445, -0.0053], [0.3778, 0.1156, 0.101], [0.2567, 0.1613, 0.1861]],
 "forces": [[-2481.0, -5451.0, -3373.0], [1617.0, 2626.0, 5297.0], [4351.0, -1487.0, -2782.0], [-836.0, 1289.0, 3790.0], [23155.0, -14459.0, -15462.0], [-24401.0, 13330.0, 13001.0], [4977.0, 460.0, -3325.0], [-3770.0, 833.0, 1190.0], [-229.0, 1171.0, -896.0], [1817.0, -2475.0, -2611.0], [-633.0, -387.0, 1780.0], [529.0, 1938.0, -947.0], [-563.0, -1031.0, -963.0], [-536.0, 1817.0, -209.0], [-485.0, 470.0, 599.0], [-256.0, 465.0, 3377.0], [701.0, 839.0, -2497.0], [-185.0, 583.0, 1434.0], [-3604.0, -1770.0, 852.0], [-223.0, 596.0, 468.0], [683.0, -607.0, 1887.0], [1647.0, 187.0, -1021.0], [-1276.0, 1063.0, 411.0]]}

# CC(C)(C)CC(=O)/N=C\F

Energy above the relaxed shape: 774.0 kJ/mol

{"atoms": ["C", "C", "C", "C", "C", "C", "O", "N", "C", "F", "H", "H", "H", "H", "H", "H", "H", "H", "H", "H", "H", "H"],
 "positions": [[-0.01, 0.0368, 0.202], [0.0308, 0.0692, 0.0371], [-0.0908, 0.1443, -0.0081], [0.1512, 0.1329, 0.0636], [0.0776, -0.0608, -0.0173], [-0.059, -0.1612, -0.0424], [-0.0825, -0.2205, 0.0382], [-0.1315, -0.125, -0.1411], [-0.1115, -0.2259, -0.2389], [-0.0305, -0.3222, -0.2537], [-0.0918, -0.0231, 0.2246], [-0.0178, 0.1275, 0.2423], [0.0747, -0.012, 0.2569], [-0.0475, 0.1588, -0.1196], [-0.0951, 0.2469, 0.0419], [-0.1791, 0.0827, -0.0097], [0.2426, 0.1016, 0.0993], [0.1396, 0.2534, 0.1068], [0.1849, 0.1795, -0.045], [0.147, -0.114, 0.034], [0.1015, -0.0316, -0.126], [-0.1665, -0.2172, -0.349]],
 "forces": [[2867.0, -2665.0, -2180.0], [-2793.0, -3891.0, 7215.0], [3081.0, 1388.0, -3313.0], [2224.0, 10366.0, -3621.0], [-4933.0, 451.0, -6563.0], [11477.0, 15371.0, -10787.0], [-6431.0, -16087.0, 19666.0], [-1958.0, -4337.0, -10214.0], [-4874.0, 6523.0, -1892.0], [1840.0, -1476.0, 1561.0], [-1762.0, -953.0, -180.0], [-617.0, 3546.0, 1585.0], [-347.0, 276.0, -714.0], [-1901.0, 406.0, 1556.0], [-224.0, -1578.0, -619.0], [-268.0, 232.0, 92.0], [1156.0, -1683.0, 1153.0], [9.0, -3173.0, -371.0], [-245.0, -1104.0, 1716.0], [1997.0, -1184.0, 1478.0], [760.0, -706.0, 1258.0], [944.0, 278.0, 3174.0]]}

# N#C[C@H]1C(=O)NC(=O)[C@@H]1CN

Energy above the relaxed shape: 944.1 kJ/mol

{"atoms": ["N", "C", "C", "C", "O", "N", "C", "O", "C", "C", "N", "H", "H", "H", "H", "H", "H", "H"],
 "positions": [[0.0222, 0.2717, -0.2427], [0.0149, 0.1603, -0.1805], [-0.0099, 0.0546, -0.1161], [0.0981, -0.0848, -0.1659], [0.1361, -0.0955, -0.2976], [0.1569, -0.125, -0.0431], [0.112, -0.0854, 0.0878], [0.1119, -0.1196, 0.1829], [0.0252, 0.046, 0.0518], [-0.108, 0.0688, 0.1389], [-0.1887, -0.0335, 0.0786], [-0.1071, -0.0057, -0.1176], [0.193, -0.2066, -0.0455], [0.1053, 0.1361, 0.0821], [-0.072, 0.0594, 0.2597], [-0.1555, 0.1486, 0.0961], [-0.2828, -0.0246, 0.1315], [-0.1596, -0.136, 0.1515]],
 "forces": [[-220.0, -7277.0, 4049.0], [1380.0, 14513.0, -8412.0], [-188.0, -11707.0, 6875.0], [1439.0, 3736.0, -4345.0], [-2081.0, -442.0, 8124.0], [-2380.0, 3950.0, -1362.0], [-4815.0, 13409.0, -27666.0], [2073.0, -11358.0, 26061.0], [1694.0, 3799.0, -302.0], [4650.0, -2852.0, 639.0], [-2445.0, -5381.0, 5613.0], [819.0, 1533.0, -438.0], [3643.0, -6798.0, -437.0], [-1905.0, -1946.0, -1025.0], [-1508.0, 669.0, -3196.0], [-546.0, 3130.0, 290.0], [1201.0, -102.0, -1488.0], [-810.0, 3124.0, -2980.0]]}